Electron affinities of radicals (calculated, gas phase, 298.15 K, from a machine-learned potential, ±0.02 eV)

{"radical": "[CH2]C(=O)Nc1cccc(C(=O)CC(F)(F)F)c1", "anion": "[CH2-]C(=O)Nc1cccc(C(=O)CC(F)(F)F)c1", "electron_affinity_ev": 2.283}
{"radical": "CC(=O)[N]c1cccc(C(=O)CC(F)(F)F)c1", "anion": "CC(=O)[N-]c1cccc(C(=O)CC(F)(F)F)c1", "electron_affinity_ev": 3.225}
{"radical": "CC(=O)Nc1cccc(C(=O)[CH]C(F)(F)F)c1", "anion": "CC(=O)Nc1cccc(C(=O)[CH-]C(F)(F)F)c1", "electron_affinity_ev": 3.060}
{"radical": "[C]#CCC(N)(C#N)Cc1cccs1", "anion": "[C-]#CCC(N)(C#N)Cc1cccs1", "electron_affinity_ev": 3.623}
{"radical": "C#CCC([NH])(C#N)Cc1cccs1", "anion": "C#CCC([NH-])(C#N)Cc1cccs1", "electron_affinity_ev": 2.113}
{"radical": "[C]#CC(O)C(=O)CO", "anion": "[C-]#CC(O)C(=O)CO", "electron_affinity_ev": 3.830}
{"radical": "C#C[C](O)C(=O)CO", "anion": "C#C[C-](O)C(=O)CO", "electron_affinity_ev": 2.143}
{"radical": "C#CC([O])C(=O)CO", "anion": "C#CC([O-])C(=O)CO", "electron_affinity_ev": 3.285}
{"radical": "C#CC(O)C(=O)[CH]O", "anion": "C#CC(O)C(=O)[CH-]O", "electron_affinity_ev": 2.012}